## Computed conformers (isolated molecules, atoms numbered as in the SMILES, hydrogens last, ±0.1 kcal/mol)

### CCOc1ccc(NC(C)=O)nc1/N=C(\NC)Oc1nnno1

conformer: shape, energy above the lowest (kcal/mol)
- 1: C1-C2-O3-C4 -179°; C2-O3-C4-C5 -1°; C6-C7-N8-C9 1°; C7-N8-C9-C10 179°; N12-C13-N14-C15 1°; hydrogen bond N16-H···N12 1.97 Å, 0.00
- 2: C1-C2-O3-C4 -147°; C2-O3-C4-C5 138°; C6-C7-N8-C9 -2°; C7-N8-C9-C10 -178°; N12-C13-N14-C15 3°; hydrogen bond N16-H···N12 1.94 Å, 1.35
- 3: C1-C2-O3-C4 -46°; C2-O3-C4-C5 134°; C6-C7-N8-C9 -2°; C7-N8-C9-C10 -177°; N12-C13-N14-C15 -1°; hydrogen bond N16-H···N12 1.93 Å, 1.48
- 4: C1-C2-O3-C4 -78°; C2-O3-C4-C5 -4°; C6-C7-N8-C9 -1°; C7-N8-C9-C10 180°; N12-C13-N14-C15 -2°; hydrogen bond N16-H···N12 1.97 Å, 1.50
- 5: C1-C2-O3-C4 176°; C2-O3-C4-C5 5°; C6-C7-N8-C9 3°; C7-N8-C9-C10 -177°; N12-C13-N14-C15 52°, 5.17

### CCOc1ccc(NC)cc1SCc1cc(C(C)=O)ncn1

- 1: C1-C2-O3-C4 171°; C2-O3-C4-C5 10°; C6-C7-N8-C9 -16°; C10-C11-S12-C13 -120°; C11-S12-C13-C14 31°, 0.00
- 2: C1-C2-O3-C4 180°; C2-O3-C4-C5 0°; C6-C7-N8-C9 -163°; C10-C11-S12-C13 -84°; C11-S12-C13-C14 -65°, 0.91
- 3: C1-C2-O3-C4 -80°; C2-O3-C4-C5 -2°; C6-C7-N8-C9 -16°; C10-C11-S12-C13 -117°; C11-S12-C13-C14 38°, 1.86
- 4: C1-C2-O3-C4 -174°; C2-O3-C4-C5 -88°; C6-C7-N8-C9 -167°; C10-C11-S12-C13 25°; C11-S12-C13-C14 55°, 2.06
- 5: C1-C2-O3-C4 -177°; C2-O3-C4-C5 -5°; C6-C7-N8-C9 -18°; C10-C11-S12-C13 -121°; C11-S12-C13-C14 164°, 3.95

### CCOc1ccc(NN)cc1

- 1: C1-C2-O3-C4 179°; C2-O3-C4-C5 2°; C6-C7-N8-N9 154°; C7-N8-N9-H20 -32°, 0.00
- 2: C1-C2-O3-C4 179°; C2-O3-C4-C5 -179°; C6-C7-N8-N9 159°; C7-N8-N9-H20 -90°, 0.94
- 3: C1-C2-O3-C4 -78°; C2-O3-C4-C5 176°; C6-C7-N8-N9 156°; C7-N8-N9-H20 -32°, 1.00
- 4: C1-C2-O3-C4 179°; C2-O3-C4-C5 -179°; C6-C7-N8-N9 -29°; C7-N8-N9-H20 -89°, 1.08
- 5: C1-C2-O3-C4 -78°; C2-O3-C4-C5 -4°; C6-C7-N8-N9 -152°; C7-N8-N9-H20 -87°, 1.22

### CCOc1ccc(NS(=O)(=O)c2ccoc2)s1

- 1: C1-C2-O3-C4 -179°; C2-O3-C4-C5 -1°; C6-C7-N8-S9 -79°; C7-N8-S9-O10 56°; N8-S9-C12-C13 -78°, 0.00
- 2: C1-C2-O3-C4 180°; C2-O3-C4-C5 -2°; C6-C7-N8-S9 -73°; C7-N8-S9-O10 -170°; N8-S9-C12-C13 79°, 0.54
- 3: C1-C2-O3-C4 -77°; C2-O3-C4-C5 -7°; C6-C7-N8-S9 -77°; C7-N8-S9-O10 -172°; N8-S9-C12-C13 -77°, 1.12
- 4: C1-C2-O3-C4 79°; C2-O3-C4-C5 3°; C6-C7-N8-S9 -80°; C7-N8-S9-O10 -173°; N8-S9-C12-C13 -76°, 1.13
- 5: C1-C2-O3-C4 -179°; C2-O3-C4-C5 0°; C6-C7-N8-S9 -98°; C7-N8-S9-O10 -35°; N8-S9-C12-C13 70°, 1.26

### CCOc1ccc(NS(=O)(=O)c2nnns2)cc1

- 1: C1-C2-O3-C4 180°; C2-O3-C4-C5 0°; C6-C7-N8-S9 -106°; C7-N8-S9-O10 173°; N8-S9-C12-N13 47°, 0.00
- 2: C1-C2-O3-C4 -179°; C2-O3-C4-C5 -1°; C6-C7-N8-S9 -74°; C7-N8-S9-O10 52°; N8-S9-C12-N13 -48°, 0.05
- 3: C1-C2-O3-C4 -79°; C2-O3-C4-C5 177°; C6-C7-N8-S9 -74°; C7-N8-S9-O10 -172°; N8-S9-C12-N13 -49°, 1.14

### CCOc1ccc(OC(=O)Nc2cccc(C)c2)c(B(O)O)c1

- 1: C1-C2-O3-C4 179°; C2-O3-C4-C5 -179°; C6-C7-O8-C9 93°; C7-O8-C9-O10 -9°; O8-C9-N11-C12 -177°, 0.00
- 2: C1-C2-O3-C4 -179°; C2-O3-C4-C5 0°; C6-C7-O8-C9 -102°; C7-O8-C9-O10 -2°; O8-C9-N11-C12 179°, 0.15
- 3: C1-C2-O3-C4 179°; C2-O3-C4-C5 1°; C6-C7-O8-C9 87°; C7-O8-C9-O10 2°; O8-C9-N11-C12 -179°, 0.21
- 4: C1-C2-O3-C4 77°; C2-O3-C4-C5 6°; C6-C7-O8-C9 -117°; C7-O8-C9-O10 6°; O8-C9-N11-C12 177°, 2.48
- 5: C1-C2-O3-C4 -76°; C2-O3-C4-C5 174°; C6-C7-O8-C9 -117°; C7-O8-C9-O10 5°; O8-C9-N11-C12 2°, 4.17